Calculated positions (Å) and forces (eV/Å, ±0.009), distorted molecules. Atoms in the order of the SMILES, hydrogens last

C=C/C(O)=C/C(=O)Cc1ccc(C)cc1:

Energy above the relaxed shape: 6.284 eV

atom,x (Å),y (Å),z (Å),Fx (eV/Å),Fy (eV/Å),Fz (eV/Å)
C1,2.702,-4.329,1.195,-3.857,9.025,6.521
C2,2.241,-2.906,1.272,0.292,-3.332,-2.122
C3,2.062,-2.130,-0.129,4.253,-12.416,4.372
O4,2.523,-3.007,-1.147,-1.977,5.423,0.267
C5,1.684,-0.955,-0.213,-2.396,5.837,4.982
C6,1.809,-0.232,-1.319,-2.278,5.478,-6.982
O7,2.155,-0.575,-2.490,0.239,-1.122,2.471
C8,1.214,1.257,-1.314,2.331,-1.142,6.267
C9,-0.173,1.482,-0.675,0.952,-0.085,0.232
C10,-1.364,0.931,-1.359,11.535,-1.293,-3.038
C11,-2.445,1.031,-0.733,-10.131,0.455,2.048
C12,-2.631,1.761,0.483,0.001,-0.707,-0.925
C13,-4.101,1.979,0.996,3.986,-0.680,4.178
C14,-1.432,2.219,1.095,-8.134,2.543,4.440
C15,-0.256,2.171,0.612,5.329,-2.435,-6.198
H16,2.680,-4.724,2.192,0.389,-0.867,-0.108
H17,2.974,-4.734,0.374,1.739,-2.784,-5.218
H18,1.882,-2.442,2.259,0.684,-0.733,-1.749
H19,2.358,-2.190,-1.782,1.146,-2.465,-1.111
H20,1.397,-0.416,0.777,0.400,-0.979,-1.989
H21,1.323,1.623,-2.219,0.060,1.362,-4.673
H22,2.146,1.828,-0.750,-2.526,-0.943,-0.709
H23,-0.970,0.257,-2.266,-1.899,1.653,1.721
H24,-3.412,0.658,-1.308,1.748,0.593,1.543
H25,-3.986,2.564,2.018,-0.462,-1.000,-2.026
H26,-4.513,1.002,1.276,-0.151,0.323,-0.341
H27,-4.692,2.519,0.360,-1.389,1.167,-1.703
H28,-1.622,2.875,1.991,0.254,-0.897,-0.604
H29,0.659,2.618,0.965,-0.138,0.017,0.454

Bond to hydrogen, length, relaxed length, force on H away from its neighbour:
C1–H16 1.073 1.079 0.211
C1–H17 0.955 1.079 6.162
C2–H18 1.148 1.081 -2.014
O4–H19 1.048 0.990 -1.429
C5–H20 1.163 1.079 -2.245
C8–H21 0.982 1.089 4.820
C8–H22 1.230 1.092 -2.677
C10–H23 1.197 1.083 -2.861
C11–H24 1.185 1.083 -2.361
C13–H25 1.183 1.089 -2.289
C13–H26 1.097 1.090 -0.318
C13–H27 1.022 1.090 2.479
C14–H28 1.127 1.082 -1.046
C15–H29 1.078 1.082 0.039

COC(=O)[C@H](CO)COC(F)(F)F:

Energy above the relaxed shape: 6.626 eV

atom,x (Å),y (Å),z (Å),Fx (eV/Å),Fy (eV/Å),Fz (eV/Å)
C1,0.834,-0.598,-3.313,4.249,-5.459,0.639
O2,0.527,-0.902,-1.963,-1.011,2.873,1.380
C3,-0.070,0.236,-1.383,-4.718,-2.335,-2.501
O4,-0.449,1.195,-2.055,2.007,-0.765,0.980
C5,-0.887,-0.169,-0.123,7.934,0.409,1.373
C6,-1.643,0.926,0.354,-4.832,4.893,2.289
O7,-0.951,2.300,0.456,-0.835,-3.091,-0.771
C8,0.525,-0.213,0.875,-10.103,-13.226,0.651
O9,-0.148,-0.633,2.300,-2.501,0.116,-9.239
C10,0.770,-0.679,3.155,-4.984,-12.422,-0.813
F11,1.125,0.353,3.386,7.796,16.707,4.872
F12,1.790,-1.463,2.850,1.183,-1.481,0.078
F13,0.071,-1.151,4.174,0.326,-1.891,3.155
H14,0.056,-0.528,-3.988,-1.683,0.412,-0.947
H15,1.590,0.104,-3.331,0.850,2.197,-0.392
H16,1.532,-1.583,-3.536,-2.050,2.112,-0.160
H17,-1.309,-1.145,-0.080,-0.261,-0.535,-0.412
H18,-2.595,1.106,-0.366,1.975,-0.430,1.677
H19,-2.017,0.877,1.448,0.450,-0.748,-2.018
H20,-0.912,2.384,-0.494,0.600,1.127,-0.533
H21,0.981,0.541,0.923,6.006,11.415,1.029
H22,1.175,-1.063,0.667,-0.397,0.120,-0.339

Bond to hydrogen, length, relaxed length, force on H away from its neighbour:
C1–H14 1.032 1.086 1.915
C1–H15 1.032 1.087 2.124
C1–H16 1.228 1.083 -2.831
C5–H17 1.064 1.093 0.578
C6–H18 1.207 1.092 -2.622
C6–H19 1.157 1.087 -2.022
O7–H20 0.955 0.962 0.654
C8–H21 0.882 1.090 12.913
C8–H22 1.090 1.087 -0.266

C=C(/C=C/c1ccc(C#N)cc1)c1ccccc1:

Energy above the relaxed shape: 0.545 eV

atom,x (Å),y (Å),z (Å),Fx (eV/Å),Fy (eV/Å),Fz (eV/Å)
C1,-2.661,2.176,0.702,0.021,0.034,0.007
C2,-1.457,1.638,0.435,-0.335,-0.096,-0.004
C3,-1.358,0.214,0.128,-3.103,-1.670,-0.367
C4,-0.212,-0.476,0.004,-0.269,-0.196,-0.047
C5,-0.097,-1.904,-0.292,0.017,0.008,-0.003
C6,1.179,-2.444,-0.488,0.014,-0.030,-0.009
C7,1.357,-3.787,-0.783,0.026,0.021,-0.004
C8,0.245,-4.622,-0.885,0.001,-0.018,0.014
C9,0.413,-6.013,-1.186,-0.005,0.015,0.004
N10,0.544,-7.139,-1.426,0.007,-0.015,-0.007
C11,-1.037,-4.102,-0.685,0.009,0.027,-0.004
C12,-1.202,-2.760,-0.393,-0.036,-0.040,0.002
C13,-0.237,2.481,0.466,0.065,-0.015,-0.013
C14,0.618,2.550,-0.637,0.020,0.001,-0.034
C15,1.741,3.368,-0.612,-0.043,-0.019,0.036
C16,2.029,4.124,0.520,0.030,0.013,-0.017
C17,1.187,4.061,1.623,-0.033,-0.014,-0.006
C18,0.060,3.246,1.595,0.012,-0.004,0.007
H19,-2.770,3.228,0.922,0.014,-0.007,0.006
H20,-3.554,1.565,0.697,0.015,0.000,-0.011
H21,-2.499,-0.398,-0.005,3.573,1.967,0.426
H22,0.728,0.050,0.122,-0.018,0.048,0.012
H23,2.042,-1.796,-0.411,0.000,-0.002,0.003
H24,2.347,-4.192,-0.936,-0.016,0.009,0.006
H25,-1.894,-4.756,-0.759,-0.009,-0.004,0.001
H26,-2.201,-2.379,-0.236,0.044,-0.027,-0.008
H27,0.392,1.969,-1.522,0.000,0.005,0.013
H28,2.388,3.416,-1.476,0.014,0.010,-0.021
H29,2.906,4.757,0.540,-0.013,-0.008,0.003
H30,1.406,4.642,2.507,0.004,0.004,0.003
H31,-0.591,3.187,2.456,-0.004,0.000,0.008

Bond to hydrogen, length, relaxed length, force on H away from its neighbour:
C1–H19 1.080 1.080 -0.007
C1–H20 1.082 1.082 -0.012
C3–H21 1.302 1.083 -4.101
C4–H22 1.084 1.084 0.009
C6–H23 1.082 1.082 -0.001
C7–H24 1.081 1.081 -0.019
C11–H25 1.081 1.081 0.009
C12–H26 1.081 1.081 -0.051
C14–H27 1.083 1.083 -0.013
C15–H28 1.080 1.080 0.026
C16–H29 1.082 1.082 -0.015
C17–H30 1.080 1.080 0.005
C18–H31 1.081 1.081 0.009

C=C[C@@H](C[C@@H](C=C)[N+](=O)[O-])[S@@](C)=O:

Energy above the relaxed shape: 4.842 eV

atom,x (Å),y (Å),z (Å),Fx (eV/Å),Fy (eV/Å),Fz (eV/Å)
C1,-0.151,2.888,0.489,-0.600,1.525,3.586
C2,-0.030,2.039,-0.491,2.804,-2.004,3.954
C3,0.780,0.772,-0.364,0.195,-0.637,5.329
C4,-0.042,-0.499,-0.554,-4.138,6.668,-0.061
C5,-1.175,-0.493,0.612,1.314,-4.127,-5.406
C6,-1.973,-1.775,0.181,14.629,-2.413,3.550
C7,-3.144,-1.692,0.143,-16.716,-0.624,-1.947
N8,-0.476,-0.760,1.809,-0.313,2.891,4.189
O9,0.388,-1.614,1.921,-0.604,0.214,-0.335
O10,-0.793,0.090,2.731,0.972,-2.136,-1.498
S11,2.168,0.855,-1.329,1.465,-2.007,-4.982
C12,3.267,-0.579,-0.707,-8.522,0.048,1.774
O13,1.642,0.301,-2.746,1.245,1.412,2.977
H14,-0.804,3.775,0.581,0.473,-0.480,-0.986
H15,0.283,2.706,1.521,-0.253,-0.210,-1.488
H16,-0.346,2.128,-1.396,-2.529,1.093,-5.440
H17,1.244,0.711,0.763,-0.915,0.433,-2.283
H18,0.521,-1.299,-0.711,1.866,-3.705,-0.099
H19,-0.573,-0.199,-1.497,0.107,-1.106,0.627
H20,-1.864,0.333,0.605,0.474,0.418,0.476
H21,-1.392,-2.843,0.337,-1.310,2.937,-0.730
H22,-3.768,-0.765,0.063,0.982,-0.568,0.475
H23,-3.877,-2.598,0.022,1.667,1.492,0.107
H24,2.579,-1.457,-0.701,0.882,0.617,0.219
H25,3.584,-0.253,0.181,1.495,0.718,3.488
H26,3.891,-0.609,-1.408,5.328,-0.450,-5.493

Bond to hydrogen, length, relaxed length, force on H away from its neighbour:
C1–H14 1.105 1.081 -0.747
C1–H15 1.134 1.082 -1.417
C2–H16 0.963 1.086 6.045
C3–H17 1.220 1.094 -2.478
C4–H18 0.991 1.088 4.068
C4–H19 1.123 1.089 -0.873
C5–H20 1.076 1.086 0.014
C6–H21 1.226 1.084 -3.273
C7–H22 1.120 1.081 -1.051
C7–H23 1.172 1.080 -2.208
C12–H24 1.115 1.085 -1.028
C12–H25 0.998 1.089 3.814
C12–H26 0.939 1.088 7.656

CSC(=O)/C=C\[C@H](O)c1ccncc1:

Energy above the relaxed shape: 0.811 eV

atom,x (Å),y (Å),z (Å),Fx (eV/Å),Fy (eV/Å),Fz (eV/Å)
C1,-3.009,4.162,-0.015,-0.924,-1.895,-0.498
S2,-1.570,3.811,0.992,0.378,0.659,0.576
C3,-1.312,2.107,0.694,-0.158,0.257,-0.060
O4,-2.046,1.495,-0.052,-0.316,-0.504,-0.342
C5,-0.146,1.537,1.398,0.361,-0.332,-0.490
C6,0.436,0.379,1.005,-2.496,1.097,-0.435
C7,-0.106,-0.530,-0.074,0.538,-1.440,0.481
O8,-1.329,-1.169,0.279,0.550,0.091,0.110
C9,0.934,-1.593,-0.421,-2.536,-1.779,1.348
C10,2.183,-1.279,-0.756,3.164,1.042,-0.844
C11,3.198,-2.274,-0.979,-0.200,3.490,-1.268
N12,2.905,-3.515,-0.943,1.674,-1.741,0.142
C13,1.706,-3.821,-0.527,-1.941,-3.600,0.156
C14,0.662,-2.994,-0.279,2.098,3.033,-0.543
H15,-3.863,3.521,0.323,0.819,0.327,-0.255
H16,-2.779,3.851,-1.070,-0.357,0.834,0.948
H17,-3.348,5.175,0.165,0.497,0.255,-0.372
H18,0.267,2.147,2.192,0.075,-0.148,0.035
H19,1.229,0.006,1.543,1.856,-0.598,1.149
H20,-0.270,0.017,-0.951,-0.242,1.111,-1.360
H21,-1.975,-0.460,0.199,-0.208,0.072,0.043
H22,2.446,-0.235,-0.914,0.123,-0.107,0.153
H23,4.184,-1.955,-1.393,-0.789,-0.331,0.651
H24,1.482,-4.920,-0.450,0.401,1.054,-0.059
H25,-0.247,-3.345,0.009,-2.366,-0.849,0.732

Bond to hydrogen, length, relaxed length, force on H away from its neighbour:
C1–H15 1.120 1.085 -0.889
C1–H16 1.124 1.085 -1.194
C1–H17 1.083 1.086 0.021
C5–H18 1.083 1.083 -0.029
C6–H19 1.028 1.084 2.249
C7–H20 1.047 1.096 1.758
O8–H21 0.962 0.966 0.189
C10–H22 1.088 1.082 -0.095
C11–H23 1.116 1.082 -1.033
C13–H24 1.124 1.083 -1.114
C14–H25 1.016 1.078 2.617

COc1ccc([C@H](CO)CC#N)cc1:

Energy above the relaxed shape: 0.157 eV

atom,x (Å),y (Å),z (Å),Fx (eV/Å),Fy (eV/Å),Fz (eV/Å)
C1,-2.676,-3.613,-0.347,-0.010,0.004,-0.021
O2,-1.633,-3.368,0.576,0.005,-0.017,0.021
C3,-0.995,-2.173,0.480,-0.004,0.111,-0.062
C4,0.028,-1.953,1.404,-0.802,2.679,-2.552
C5,0.734,-0.764,1.380,-0.018,0.026,-0.042
C6,0.451,0.236,0.444,0.029,0.029,0.026
C7,1.263,1.507,0.436,-0.001,-0.017,0.007
C8,0.388,2.748,0.424,0.003,-0.004,-0.026
O9,1.250,3.873,0.536,-0.020,0.032,0.002
C10,2.295,1.547,-0.708,-0.023,0.031,-0.033
C11,1.664,1.645,-2.025,0.062,-0.017,0.108
N12,1.136,1.738,-3.048,-0.051,0.010,-0.086
C13,-0.573,0.002,-0.467,-0.032,-0.034,-0.021
C14,-1.298,-1.190,-0.457,0.005,0.010,-0.003
H15,-3.054,-4.603,-0.115,0.002,0.005,0.001
H16,-2.307,-3.595,-1.374,-0.004,-0.002,0.014
H17,-3.479,-2.881,-0.238,0.009,-0.009,0.000
H18,0.232,-2.663,2.068,0.823,-2.796,2.644
H19,1.525,-0.607,2.103,-0.008,0.001,-0.003
H20,1.846,1.541,1.360,0.001,-0.004,-0.004
H21,-0.310,2.700,1.263,-0.005,0.002,0.001
H22,-0.188,2.796,-0.505,0.005,-0.003,0.022
H23,0.730,4.669,0.419,0.019,-0.023,0.001
H24,2.941,2.415,-0.582,0.002,0.004,0.002
H25,2.909,0.649,-0.684,0.009,-0.016,0.000
H26,-0.817,0.740,-1.218,0.004,0.000,0.004
H27,-2.083,-1.332,-1.183,0.000,-0.002,-0.002

Bond to hydrogen, length, relaxed length, force on H away from its neighbour:
C1–H15 1.085 1.085 -0.005
C1–H16 1.091 1.091 -0.015
C1–H17 1.092 1.092 -0.013
C4–H18 0.993 1.079 3.935
C5–H19 1.083 1.083 -0.008
C7–H20 1.093 1.093 -0.003
C8–H21 1.092 1.092 0.004
C8–H22 1.094 1.094 -0.021
O9–H23 0.958 0.958 -0.030
C10–H24 1.089 1.089 0.005
C10–H25 1.088 1.088 0.018
C13–H26 1.081 1.081 -0.004
C14–H27 1.079 1.079 0.002

C[S@](=O)/C(=C/F)C1CC1:

Energy above the relaxed shape: 7.018 eV

atom,x (Å),y (Å),z (Å),Fx (eV/Å),Fy (eV/Å),Fz (eV/Å)
C1,-2.403,-0.096,-0.041,-4.169,15.686,-8.022
S2,-1.295,-0.396,-1.156,3.010,-2.087,-4.654
O3,-1.691,-1.738,-1.611,-0.758,-1.094,-1.564
C4,0.147,-0.816,-0.193,-3.122,9.700,0.424
C5,0.498,-1.992,-0.303,7.561,-1.038,5.557
F6,1.677,-2.310,0.607,-2.437,0.069,-2.417
C7,0.547,0.527,0.468,3.864,-1.573,0.168
C8,0.720,1.861,-0.221,0.412,-7.068,9.082
C9,2.062,0.884,0.466,-0.705,0.482,-0.874
H10,-2.014,0.745,0.570,-0.691,0.457,-0.596
H11,-2.436,-0.678,0.554,-1.096,-14.051,12.888
H12,-3.515,0.115,-0.450,2.930,-0.285,0.607
H13,0.034,-2.743,-0.677,-2.416,-4.907,-2.550
H14,0.353,0.574,1.501,-1.314,0.025,1.016
H15,0.931,1.899,-1.084,2.068,0.159,-11.869
H16,0.832,2.687,0.256,-0.440,4.953,3.402
H17,2.572,1.254,1.390,-1.147,-0.115,-0.806
H18,2.828,0.364,-0.177,-1.549,0.689,0.208

Bond to hydrogen, length, relaxed length, force on H away from its neighbour:
C1–H10 1.110 1.089 -0.224
C1–H11 0.833 1.088 19.067
C1–H12 1.203 1.088 -2.964
C5–H13 0.959 1.080 6.008
C7–H14 1.052 1.082 1.241
C8–H15 0.889 1.079 12.016
C8–H16 0.960 1.079 5.898
C9–H17 1.118 1.078 -1.227
C9–H18 1.127 1.078 -1.489

CO[SiH2]C=O:

Energy above the relaxed shape: 0.512 eV

atom,x (Å),y (Å),z (Å),Fx (eV/Å),Fy (eV/Å),Fz (eV/Å)
C1,-1.090,-0.293,1.301,0.365,1.151,2.928
O2,0.289,0.186,1.169,-0.929,-0.707,-0.984
Si3,1.100,-0.149,-0.246,1.068,1.312,2.019
C4,0.241,0.634,-1.732,5.455,-2.488,-0.857
O5,-0.787,1.140,-1.663,-5.822,2.800,0.421
H6,-1.753,0.188,0.595,0.015,-0.063,-0.261
H7,-1.443,0.008,2.390,0.752,-0.469,-2.229
H8,-1.137,-1.374,1.288,0.037,-0.198,-0.367
H9,1.315,-1.560,-0.429,-0.043,-0.770,-0.259
H10,2.474,0.526,-0.036,-0.981,-0.468,-0.349
H11,0.794,0.645,-2.706,0.081,-0.101,-0.060

Bond to hydrogen, length, relaxed length, force on H away from its neighbour:
C1–H6 1.081 1.088 0.133
C1–H7 1.184 1.086 -2.394
C1–H8 1.082 1.091 0.201
Si3–H9 1.439 1.481 0.782
Si3–H10 1.545 1.469 -1.124
C4–H11 1.120 1.112 0.091